# Reaction enthalpies from bond strengths, computed (isolated molecules, 298.15 K, bond dissociation enthalpies in kJ/mol, ±2 kJ/mol)

C=C(C)C(N)(C#N)Cc1ccc(F)cc1 + Cl -> C=C(C)C(N)(C#N)CCl + Fc1ccccc1; broken C-C in C=C(C)C(N)(C#N)Cc1ccc(F)cc1 443.9, Cl-H in Cl 431.1; formed C-Cl in C=C(C)C(N)(C#N)CCl 353.8, C-H in Fc1ccccc1 475.6; ΔH 875.0 - 829.4 = 45.6 kJ/mol

C[Si](C)(C)CC=O + CCl -> CC(C=O)[Si](C)(C)C + Cl; broken C-H in C[Si](C)(C)CC=O 392.1, C-Cl in CCl 349.7; formed C-C in CC(C=O)[Si](C)(C)C 339.3, H-Cl in Cl 431.1; ΔH 741.8 - 770.4 = -28.6 kJ/mol

CC(=O)CC1=CCC1 + CCl -> C + CC(=O)C(Cl)C1=CCC1; broken H-C in CC(=O)CC1=CCC1 333.6, C-Cl in CCl 349.7; formed H-C in C 438.0, C-Cl in CC(=O)C(Cl)C1=CCC1 262.1; ΔH 683.3 - 700.1 = -16.8 kJ/mol